Relaxed molecules: calculated positions (Å); atoms in no particular order

23
C7H12O3S
C -2.325 -1.448 0.462
H -1.490 3.049 -1.165
H -0.594 -2.331 1.261
C 0.077 -0.862 -0.156
H 0.631 0.924 -1.258
C -0.224 0.539 -0.699
H -3.044 -1.759 1.240
O -2.706 -1.231 -0.666
O 1.974 -2.298 0.507
H -0.833 4.025 0.176
H -1.106 0.514 -1.339
O 0.644 1.867 1.430
H 0.003 -1.547 -1.004
C -0.663 3.165 -0.466
H 1.727 -0.304 1.204
H 3.589 -1.146 -0.260
C -0.899 -1.339 0.913
H -0.873 -0.701 1.802
C 1.484 -0.960 0.375
S -0.585 1.730 0.607
H 2.357 -1.713 -1.500
C 2.570 -1.441 -0.474
H 0.287 3.267 -0.988

SMILES: C[S@](=O)C[C@H](CC=O)[C@@H]1CO1

---

22
C9H10ClNO
H 0.899 -2.763 -3.584
H 1.509 0.358 -0.225
C -1.747 -0.041 0.621
O 1.669 -1.259 -1.681
H 2.606 1.779 1.343
H 1.754 2.420 2.763
C 0.487 1.443 1.328
C 1.692 2.248 1.693
H -1.420 -1.632 -1.270
N -0.532 -1.204 -1.078
C -0.541 -0.242 -0.053
H -2.770 1.040 2.155
H -2.620 -0.620 0.346
C 0.580 0.507 0.301
Cl 1.638 3.877 0.935
H -0.829 -2.658 -3.183
C 0.532 -1.667 -1.808
H -0.777 2.372 2.795
C -1.831 0.896 1.641
C -0.715 1.638 2.002
C 0.175 -2.769 -2.777
H 0.238 -3.727 -2.263

SMILES: CC(=O)Nc1cccc(CCl)c1

---

20
C7H10ClNO
C 0.167 1.044 0.297
H 1.750 -1.467 0.104
H 0.749 0.395 -1.674
H -2.206 -0.393 0.612
N 0.870 -1.272 -0.343
H 2.077 2.082 -0.083
H -3.022 -1.355 -0.626
C 1.535 1.524 0.673
H -1.158 -0.958 -2.209
C -2.316 -0.547 -0.458
H -0.324 0.624 1.177
C -0.236 -2.047 -0.544
C -1.009 -0.850 -1.136
C 2.121 1.275 1.843
Cl -3.055 0.941 -1.124
H -0.442 1.871 -0.070
O -0.488 -3.202 -0.326
H 3.120 1.628 2.058
H 1.608 0.723 2.620
C 0.260 -0.015 -0.790

SMILES: C=CC[C@H]1NC(=O)[C@H]1CCl

---

14
C5H5NO3
O 0.733 0.278 -0.370
H -1.784 -0.771 0.895
C 0.936 2.600 -0.245
N 0.878 -1.947 -0.675
C 0.103 1.403 0.084
H 1.915 2.501 0.216
O 0.132 -3.079 -0.384
H 1.082 2.656 -1.321
C -1.031 -1.369 0.425
H -1.647 -3.507 0.543
C 0.180 -0.953 -0.194
C -0.983 -2.711 0.261
O -0.951 1.403 0.652
H 0.436 3.492 0.114

SMILES: CC(=O)Oc1ccon1

---

20
C4H11NO3S
C 0.973 -1.859 -1.135
S 0.241 -0.301 -1.630
H 0.837 2.315 0.592
O -1.820 -1.018 -0.179
H -2.046 -1.114 -1.123
H 0.183 -2.526 -0.796
H -0.631 0.317 1.971
C -0.839 -0.026 -0.136
C 1.356 1.726 1.345
H -2.049 1.498 0.365
H 2.418 1.954 1.332
O -0.817 -0.645 -2.637
N -1.329 1.316 -0.325
H 0.007 -1.231 1.397
O 1.243 0.335 1.086
H 1.711 -1.671 -0.360
H -1.768 1.392 -1.237
H 0.951 1.962 2.332
C -0.068 -0.170 1.166
H 1.448 -2.255 -2.029

SMILES: COC[C@](N)(O)[S@@](C)=O

---

20
C10H6N2O2
C 2.356 -0.838 0.513
O -3.748 2.970 0.009
H -3.754 3.828 0.447
C 2.064 -2.003 -0.197
H 0.590 -3.079 -1.330
C -0.875 1.031 0.180
H -2.728 0.458 -0.866
C 0.807 -2.173 -0.783
C 0.137 -0.011 0.054
N 3.863 -3.856 -0.431
C -0.148 -1.180 -0.656
C -2.548 2.414 0.211
H 3.331 -0.715 0.962
H -1.119 -1.314 -1.110
N -1.613 3.014 0.898
C -2.150 1.146 -0.278
C 1.395 0.153 0.638
C 3.059 -3.028 -0.328
O -0.534 2.128 0.882
H 1.615 1.055 1.188

SMILES: N#Cc1ccc(-c2cc(O)no2)cc1